# Computed conformers of C[C@]12NCC[C@H]1[C@H]2O[C@@H]1CCc2c(NO)ccnc2C1 (gas phase, atoms numbered as in the SMILES, hydrogens last, machine-learned potential, ±0.004 eV)

conformer	shape	ΔE (eV)
1	C6-C7-O8-C9 -103°; C7-O8-C9-C10 -165°; C12-C13-N14-O15 -162°; C13-N14-O15-H37 -122°	0.000
2	C6-C7-O8-C9 -176°; C7-O8-C9-C10 -52°; C12-C13-N14-O15 -166°; C13-N14-O15-H37 -122°; hydrogen bond N3-H···O8 2.27 Å	0.010
3	C6-C7-O8-C9 142°; C7-O8-C9-C10 -172°; C12-C13-N14-O15 162°; C13-N14-O15-H37 121°	0.025
4	C6-C7-O8-C9 -82°; C7-O8-C9-C10 -80°; C12-C13-N14-O15 -161°; C13-N14-O15-H37 -120°	0.046
5	C6-C7-O8-C9 164°; C7-O8-C9-C10 -83°; C12-C13-N14-O15 162°; C13-N14-O15-H37 120°	0.051